Geometry (calculated, isolated molecules, Å, at the energy minimum):

CC(C)C/C=C/C(=O)CC(C)C, C11H20O:

Rotational constants (GHz): 2.497, 0.286, 0.281

32
C11H20O
C -2.098 3.561 2.847
C -1.608 2.826 1.607
C -0.165 3.199 1.293
C -1.763 1.312 1.793
C -1.425 0.540 0.562
C -0.494 -0.415 0.482
C -0.215 -1.119 -0.797
O -0.835 -0.878 -1.815
C 0.874 -2.169 -0.744
C 1.284 -2.735 -2.096
C 2.151 -3.973 -1.904
C 2.016 -1.689 -2.927
H -1.498 3.284 3.716
H -2.019 4.640 2.718
H -3.139 3.320 3.067
H -2.234 3.122 0.759
H 0.193 2.697 0.394
H -0.065 4.274 1.146
H 0.488 2.911 2.119
H -1.136 0.982 2.626
H -2.801 1.102 2.066
H -1.971 0.779 -0.346
H 0.090 -0.696 1.352
H 0.503 -2.964 -0.087
H 1.740 -1.743 -0.226
H 0.372 -3.017 -2.626
H 1.624 -4.747 -1.345
H 3.061 -3.723 -1.355
H 2.448 -4.393 -2.865
H 2.936 -1.381 -2.424
H 1.397 -0.809 -3.088
H 2.291 -2.094 -3.901

CC(C)C/C=C\C(=O)CC(C)C, C11H20O:

Rotational constants (GHz): 2.070, 0.362, 0.337

32
C11H20O
C 1.058 -3.189 2.026
C -0.187 -2.600 1.378
C -1.394 -3.502 1.606
C 0.068 -2.366 -0.118
C -1.069 -1.667 -0.794
C -1.247 -0.341 -0.904
C -0.315 0.692 -0.395
O 0.563 0.451 0.414
C -0.550 2.090 -0.929
C 0.527 3.102 -0.568
C 1.829 2.798 -1.298
C 0.050 4.513 -0.887
H 1.306 -4.152 1.575
H 0.903 -3.349 3.093
H 1.913 -2.525 1.901
H -0.383 -1.624 1.826
H -1.235 -4.478 1.141
H -1.561 -3.664 2.671
H -2.305 -3.072 1.187
H 0.226 -3.335 -0.598
H 0.977 -1.777 -0.221
H -1.834 -2.297 -1.235
H -2.114 0.026 -1.440
H -0.675 2.030 -2.016
H -1.524 2.407 -0.539
H 0.708 3.022 0.506
H 2.603 3.513 -1.021
H 2.191 1.799 -1.061
H 1.682 2.868 -2.378
H 0.807 5.249 -0.617
H -0.866 4.757 -0.348
H -0.150 4.619 -1.955

Cc1ccc(CC(=O)OC(=O)CCC#N)cc1, C13H13NO3:

Rotational constants (GHz): 0.600, 0.450, 0.312

30
C13H13NO3
C -2.853 1.834 1.294
C -2.046 1.206 0.196
C -2.346 -0.062 -0.296
C -1.558 -0.655 -1.280
C -0.456 0.018 -1.799
C 0.492 -0.688 -2.742
C 1.441 -1.449 -1.860
O 1.426 -2.620 -1.625
O 2.339 -0.585 -1.265
C 2.639 -0.694 0.075
O 3.637 -0.182 0.480
C 1.618 -1.385 0.949
C 1.707 -0.881 2.387
C 1.171 0.474 2.521
N 0.711 1.531 2.604
C -0.163 1.297 -1.325
C -0.949 1.880 -0.343
H -3.667 1.184 1.607
H -2.218 2.036 2.157
H -3.280 2.783 0.970
H -3.196 -0.601 0.101
H -1.793 -1.652 -1.632
H 1.046 0.030 -3.343
H -0.026 -1.394 -3.386
H 0.614 -1.241 0.550
H 1.826 -2.454 0.917
H 2.742 -0.882 2.723
H 1.133 -1.535 3.041
H 0.700 1.825 -1.709
H -0.692 2.861 0.035

CCCNC(=O)OCBr, C5H10BrNO2:

Rotational constants (GHz): 1.731, 0.637, 0.522

19
C5H10BrNO2
C -1.423 -0.668 -1.169
C -1.978 -0.578 0.244
C -1.067 0.183 1.200
N 0.223 -0.460 1.388
C 1.376 -0.172 0.750
O 2.391 -0.822 0.807
O 1.269 0.998 0.042
C 2.381 1.310 -0.735
Br 2.263 0.494 -2.503
H -1.261 0.324 -1.590
H -2.110 -1.206 -1.821
H -0.468 -1.192 -1.189
H -2.947 -0.073 0.236
H -2.153 -1.580 0.643
H -0.886 1.188 0.830
H -1.540 0.271 2.178
H 0.257 -1.335 1.881
H 3.298 0.939 -0.295
H 2.376 2.379 -0.897

O=C(Oc1cncc2sccc12)[C@@H]1S[C@@H]2CCCC[C@H]21, C15H15NO2S2:

Rotational constants (GHz): 0.696, 0.139, 0.129

35
C15H15NO2S2
O 0.239 -1.468 -0.077
C 0.196 -0.547 -0.841
O 1.032 -0.399 -1.906
C 2.068 -1.319 -2.008
C 2.082 -2.211 -3.054
N 3.084 -3.087 -3.268
C 4.105 -3.089 -2.425
C 4.167 -2.212 -1.338
S 5.415 -2.064 -0.150
C 4.558 -0.790 0.636
C 3.377 -0.475 0.045
C 3.134 -1.293 -1.104
C -0.737 0.621 -0.758
S 0.076 2.152 -0.083
C -1.624 2.138 0.633
C -2.044 2.528 2.025
C -3.504 2.049 2.145
C -3.706 0.564 1.801
C -3.147 0.160 0.426
C -1.712 0.637 0.416
H 1.260 -2.225 -3.757
H 4.897 -3.802 -2.615
H 4.985 -0.335 1.515
H 2.707 0.292 0.405
H -1.177 0.842 -1.730
H -2.256 2.654 -0.095
H -1.411 2.026 2.760
H -1.983 3.602 2.201
H -3.870 2.235 3.155
H -4.118 2.656 1.474
H -4.768 0.327 1.860
H -3.207 -0.045 2.560
H -3.224 -0.919 0.288
H -3.714 0.643 -0.375
H -1.180 0.156 1.242

O=C(Oc1cncc2sccc12)[C@@H]1S[C@H]2CCCC[C@@H]21, C15H15NO2S2:

Rotational constants (GHz): 0.635, 0.154, 0.141

35
C15H15NO2S2
O 0.574 0.833 0.269
C 0.860 -0.318 0.447
O 2.095 -0.837 0.199
C 3.005 0.009 -0.422
C 4.125 0.417 0.264
N 5.093 1.179 -0.283
C 4.955 1.556 -1.545
C 3.848 1.181 -2.311
S 3.508 1.565 -3.962
C 2.037 0.663 -3.901
C 1.793 0.091 -2.693
C 2.835 0.383 -1.758
C -0.059 -1.404 0.920
S -0.910 -2.112 -0.578
C -2.083 -0.844 0.079
C -3.580 -0.959 0.166
C -4.016 0.209 1.071
C -3.294 0.251 2.428
C -1.760 0.242 2.317
C -1.428 -0.953 1.448
H 4.259 0.120 1.295
H 5.743 2.169 -1.963
H 1.420 0.607 -4.782
H 0.922 -0.508 -2.470
H 0.486 -2.144 1.498
H -1.807 0.104 -0.388
H -4.066 -0.883 -0.808
H -3.859 -1.917 0.610
H -5.092 0.162 1.239
H -3.822 1.144 0.538
H -3.623 1.134 2.977
H -3.603 -0.618 3.017
H -1.396 1.158 1.852
H -1.312 0.168 3.310
H -1.849 -1.848 1.919